# Calculated conformers of CC(C)(C)c1ccccc1CNC(=O)c1nccnn1 (isolated molecules, atoms numbered as in the SMILES, hydrogens last, ±0.004 eV)

conformer,shape,relative energy (eV)
1,C1-C2-C5-C6 -113°; C9-C10-C11-N12 -80°; C10-C11-N12-C13 -150°; C11-N12-C13-O14 1°; N12-C13-C15-N16 -178°,0.000
2,C1-C2-C5-C6 -111°; C9-C10-C11-N12 -80°; C10-C11-N12-C13 96°; C11-N12-C13-O14 7°; N12-C13-C15-N16 -175°,0.003
3,C1-C2-C5-C6 7°; C9-C10-C11-N12 34°; C10-C11-N12-C13 87°; C11-N12-C13-O14 3°; N12-C13-C15-N16 -176°,0.043
4,C1-C2-C5-C6 -112°; C9-C10-C11-N12 -82°; C10-C11-N12-C13 -152°; C11-N12-C13-O14 -2°; N12-C13-C15-N16 -5°,0.064